## Calculated bond strengths (gas phase, 298.15 K, machine-learned potential, ±0.02 eV)

### CCCC=CCC#N

bond: radicals formed | bond dissociation enthalpy (eV)
C-C: [CH3] + [CH2]CC=CCC#N | 3.902
C-C: [CH2]C + [CH2]C=CCC#N | 3.245
C-C: [CH2]CC + [CH]=CCC#N | 4.436
C-C: [CH]=CCCC + [CH2]C#N | 4.095
C-C: [CH2]C=CCCC + [C]#N | 4.601
C-H: [CH2]CCC=CCC#N + [H] | 4.399
C-H: C[CH]CC=CCC#N + [H] | 4.306
C-H: CC[CH]C=CCC#N + [H] | 3.722
C-H: CCC[C]=CCC#N + [H] | 4.723
C-H: CCCC=[C]CC#N + [H] | 4.789
C-H: CCCC=C[CH]C#N + [H] | 3.508

### C#CCOCC(C)(C)C

C-C: [C]#C + [CH2]OCC(C)(C)C | 5.174
C-O: C#C[CH2] + CC(C)(C)C[O] | 3.104
C-O: C#CC[O] + [CH2]C(C)(C)C | 3.829
C-C: C#CCO[CH2] + C[C](C)C | 3.710
C-C: C#CCOC[C](C)C + [CH3] | 3.835
C-H: [C]#CCOCC(C)(C)C + [H] | 5.765
C-H: C#C[CH]OCC(C)(C)C + [H] | 3.640
C-H: C#CCO[CH]C(C)(C)C + [H] | 4.183
C-H: C#CCOCC([CH2])(C)C + [H] | 4.444